Calculated positions (Å) and forces (eV/Å, ±0.009), a distorted molecule. Atoms in the order of the SMILES, hydrogens last

# C[S@@](=O)C[C@](O)(C#N)C=O

Energy above the relaxed shape: 0.838 eV

C1: at (0.007, -1.690, 2.117); force (1.422, 1.721, 2.307)
S2: at (1.039, -0.867, 0.887); force (-0.450, -0.408, 0.462)
O3: at (1.217, -1.892, -0.196); force (-0.168, 0.570, -0.086)
C4: at (-0.280, 0.228, 0.339); force (-1.809, 0.042, -0.086)
C5: at (0.005, 0.711, -1.098); force (0.426, 4.067, 3.217)
O6: at (0.022, -0.193, -2.022); force (-0.845, -2.073, -3.105)
C7: at (1.316, 1.469, -1.043); force (-6.208, -3.782, -0.240)
N8: at (2.226, 2.094, -1.000); force (5.990, 3.968, 0.273)
C9: at (-1.046, 1.754, -1.511); force (0.165, -0.039, 2.222)
O10: at (-1.726, 2.352, -0.720); force (-0.075, 0.009, -0.087)
H11: at (-0.302, -0.906, 2.934); force (0.585, -1.540, -1.509)
H12: at (0.699, -2.435, 2.545); force (-0.534, 0.244, 0.057)
H13: at (-0.828, -2.153, 1.672); force (-0.905, -0.426, -0.636)
H14: at (-1.226, -0.386, 0.311); force (0.890, 0.503, -0.131)
H15: at (-0.509, 1.088, 1.034); force (0.707, -0.846, -0.697)
H16: at (0.420, -0.926, -1.599); force (1.024, -2.275, 0.093)
H17: at (-1.104, 1.885, -2.545); force (-0.215, 0.264, -2.054)